## Calculated conformers (gas phase, atoms numbered as in the SMILES, hydrogens last, machine-learned potential, ±0.1 kcal/mol)

### CC(=O)O/C=C\c1ccc(C#N)cc1

| conformer | shape | ΔE (kcal/mol) |
| --- | --- | --- |
| 1 | C1-C2-O4-C5 -180°; C2-O4-C5-C6 -179°; C5-C6-C7-C8 179° | 0.00 |
| 2 | C1-C2-O4-C5 -3°; C2-O4-C5-C6 170°; C5-C6-C7-C8 -178° | 6.26 |

### CC(=O)O/C=C/c1ccc(C)cc1

| conformer | shape | ΔE (kcal/mol) |
| --- | --- | --- |
| 1 | C1-C2-O4-C5 -179°; C2-O4-C5-C6 177°; C5-C6-C7-C8 -16° | 0.00 |
| 2 | C1-C2-O4-C5 -179°; C2-O4-C5-C6 3°; C5-C6-C7-C8 -24° | 3.60 |
| 3 | C1-C2-O4-C5 4°; C2-O4-C5-C6 -146°; C5-C6-C7-C8 18° | 6.55 |
| 4 | C1-C2-O4-C5 5°; C2-O4-C5-C6 -150°; C5-C6-C7-C8 20° | 6.55 |